# Isomers, calculated (gas phase, 298.15 K, ±0.2 kcal/mol)

## C11H17NO2

isomer: ΔH relative to the lowest isomer listed (kcal/mol)
CO/C(Cc1ccco1)=N/CC(C)C: 0.0
CO/C(Cc1ccco1)=N\CC(C)C: 4.1

## C15H25NO3

CO[C@H]1C[C@@H]2C[C@](N)(OC(=O)[C@@H]3CCC[C@H]3C)C[C@@H]21: 0.0
CO[C@H]1C[C@H]2C[C@](N)(OC(=O)[C@@H]3CCC[C@@H]3C)C[C@@H]21: 21.1
CO[C@H]1C[C@@H]2C[C@](N)(OC(=O)[C@@H]3CCC[C@@H]3C)C[C@H]21: 22.9

## C4H8OS

OC/C=C/CS: 0.0
OC/C=C\CS: 1.9

## C11H24ClN2P

CN[C@H]1CC[C@H](CN)C[C@@H](P(C)C)[C@H]1Cl: 0.0
CN[C@H]1CC[C@H](CN)C[C@H](P(C)C)[C@@H]1Cl: 0.5
CN[C@H]1CC[C@H](CN)C[C@H](P(C)C)[C@H]1Cl: 1.2
CN[C@H]1CC[C@H](CN)C[C@@H](P(C)C)[C@@H]1Cl: 1.2